Calculated electron affinities of radicals (gas phase, 298.15 K, machine-learned potential, ±1.8 kJ/mol):

radical: anion, electron affinity (kJ/mol)
- C[CH]C(=O)C1CC1: C[CH-]C(=O)C1CC1, 157.2
- CCC(=O)[C]1CC1: CCC(=O)[C-]1CC1, 163.2